Relaxed molecules, computed positions (Å). Atoms in the order of the SMILES, hydrogens last

trimethyl phosphate (COP(=O)(OC)OC)

Bonds of each atom but hydrogen, with their lengths:
C1: O2 1.434, H9 1.085, H10 1.088, H11 1.088
O2: C1 1.434, P3 1.571
P3: O2 1.571, O4 1.459, O5 1.570, O7 1.571
O4: P3 1.459
O5: P3 1.570, C6 1.434
C6: O5 1.434, H12 1.088, H13 1.084, H14 1.088
O7: P3 1.571, C8 1.435
C8: O7 1.435, H15 1.088, H16 1.087, H17 1.084

Angles: C1–O2–P3 118°, O2–P3–O4 116°, O2–P3–O5 103°, O2–P3–O7 103°, O4–P3–O5 116°, O4–P3–O7 116°, O5–P3–O7 103°, P3–O5–C6 118°, P3–O7–C8 118°

atom x y z
C1 -0.486 -2.407 0.754
O2 0.368 -1.257 0.812
P3 -0.010 -0.014 -0.071
O4 -0.408 -0.310 -1.443
O5 1.247 0.914 0.087
C6 2.380 0.670 -0.757
O7 -1.089 0.715 0.807
C8 -1.841 1.781 0.210
H9 0.028 -3.199 1.288
H10 -1.434 -2.190 1.241
H11 -0.656 -2.695 -0.281
H12 2.063 0.587 -1.795
H13 3.045 1.517 -0.632
H14 2.883 -0.244 -0.447
H15 -1.199 2.646 0.055
H16 -2.260 1.456 -0.739
H17 -2.631 2.028 0.910

O=Cc1ccc(Cc2ccccc2)cc1

Bonds of each atom but hydrogen, with their lengths:
O1: C2 1.211
C2: O1 1.211, C3 1.476, H16 1.105
C3: C2 1.476, C4 1.390, C15 1.397
C4: C3 1.390, C5 1.392, H17 1.083
C5: C4 1.392, C6 1.392, H18 1.082
C6: C5 1.392, C7 1.509, C14 1.401
C7: C6 1.509, C8 1.509, H19 1.091, H20 1.091
C8: C7 1.509, C9 1.397, C13 1.392
C9: C8 1.397, C10 1.388, H21 1.083
C10: C9 1.388, C11 1.393, H22 1.080
C11: C10 1.393, C12 1.389, H23 1.080
C12: C11 1.389, C13 1.393, H24 1.081
C13: C8 1.392, C12 1.393, H25 1.083
C14: C6 1.401, C15 1.383, H26 1.083
C15: C3 1.397, C14 1.383, H27 1.081

Angles: O1–C2–C3 124°, C2–C3–C4 119°, C2–C3–C15 121°, C4–C3–C15 120°, C3–C4–C5 120°, C4–C5–C6 120°, C5–C6–C7 121°, C5–C6–C14 119°, C7–C6–C14 120°, C6–C7–C8 113°, C7–C8–C9 120°, C7–C8–C13 121°, C9–C8–C13 119°, C8–C9–C10 121°, C9–C10–C11 120°, C10–C11–C12 120°, C11–C12–C13 120°, C8–C13–C12 121°, C6–C14–C15 121°, C3–C15–C14 120°

atom x y z
O1 -3.330 -1.828 3.757
C2 -2.791 -0.745 3.704
C3 -1.691 -0.404 2.781
C4 -1.145 0.874 2.813
C5 -0.104 1.211 1.953
C6 0.400 0.275 1.055
C7 1.541 0.623 0.131
C8 1.238 0.352 -1.322
C9 0.115 0.921 -1.927
C10 -0.164 0.687 -3.266
C11 0.677 -0.124 -4.024
C12 1.794 -0.699 -3.431
C13 2.070 -0.461 -2.087
C14 -0.162 -1.008 1.024
C15 -1.196 -1.348 1.878
H16 -3.108 0.075 4.373
H17 -1.535 1.605 3.510
H18 0.319 2.206 1.980
H19 1.794 1.676 0.265
H20 2.423 0.050 0.421
H21 -0.548 1.544 -1.339
H22 -1.035 1.136 -3.721
H23 0.462 -0.306 -5.067
H24 2.451 -1.333 -4.010
H25 2.941 -0.911 -1.628
H26 0.216 -1.734 0.315
H27 -1.633 -2.337 1.866